Calculated conformers of C[C@@H]1NC[C@@H]2CC[C@@H](C(C)(C)C)N[C@@H]21 (gas phase, atoms numbered as in the SMILES, hydrogens last, ±0.004 eV)

conformer  shape              relative energy (eV)
1          C7-C8-C9-C10 73°   0.000
2          C7-C8-C9-C10 -53°  0.070
3          C7-C8-C9-C10 -65°  0.127
4          C7-C8-C9-C10 -50°  0.145
5          C7-C8-C9-C10 70°   0.156